Conformers of C#C[C@H]1CN[C@H]2C[C@H](S(C)(=O)=O)CC[C@H]12, computed (gas phase, atoms numbered as in the SMILES, hydrogens last, ±0.4 kJ/mol):

conformer: shape, energy above the lowest (kJ/mol)
- 1: C7-C8-S9-C10 161°; N5 on C6 equatorial; S9 on C8 axial; C3 on C15 equatorial, 0.00
- 2: C7-C8-S9-C10 60°; N5 on C6 equatorial; S9 on C8 axial; C3 on C15 equatorial, 2.58
- 3: C7-C8-S9-C10 -82°; N5 on C6 equatorial; S9 on C8 axial; C3 on C15 equatorial, 11.52
- 4: C7-C8-S9-C10 59°, 16.54
- 5: C7-C8-S9-C10 170°, 20.68